## Bonds broken and formed (computed, gas phase, 298.15 K, bond dissociation enthalpies in kJ/mol, ±1.7 kJ/mol)

CC=NC + water, O -> CC=NO + methane, C; broken N-C in CC=NC 310.5, O-H in water, O 496.4; formed N-O in CC=NO 258.1, C-H in methane, C 438.0; ΔH 806.9 - 696.1 = 110.8 kJ/mol